Reaction thermochemistry, computed (isolated molecules, 298.15 K, machine-learned potential, ±0.03 eV)

reaction	type	heat of reaction (eV)
CC#CCC(Br)CCO → CC#CC=CCCO + Br (hydrogen bromide)	loss of hydrogen bromide	0.618
CC#CCC(Br)COC + ClCl (chlorine) → COCC(Br)CC#CCCl + Cl (hydrogen chloride)	chlorination of a saturated carbon	-1.047